Binding of pairs of molecules (computed, isolated molecules, best geometry found, against the relaxed molecules far apart, machine-learned potential, ±0.004 eV)

pair,binding energy (eV),closest contact
COCCN with hydrogen cyanide (C#N),0.169,N···H 2.07 Å
O=C1CC[C@@H]1O with acetaldehyde (CC=O),0.414,H···O 1.86 Å
C/N=C(/C)CCl with chloroform (ClC(Cl)Cl),0.283,N···H 2.13 Å
CC1OCCO1 with methylamine (CN),0.231,O···H 2.28 Å
N=C(S)CCN with acetic acid (CC(=O)O),0.500,N···H 1.74 Å
formaldehyde (C=O) with bromine (BrBr),0.190,O···Br 2.73 Å